Calculated bonds broken and formed (isolated molecules, 298.15 K, bond dissociation enthalpies in kJ/mol, ±2 kJ/mol)

C=CCc1cc(C2CC2)n[nH]1 + F (hydrogen fluoride) -> C=CF + Cc1cc(C2CC2)n[nH]1: ΔH 47 kJ/mol
  broken: C-C in C=CCc1cc(C2CC2)n[nH]1 369, F-H in F (hydrogen fluoride) 570
  formed: C-F in C=CF 519, C-H in Cc1cc(C2CC2)n[nH]1 373